**Conformers of C=C(C)[C@@H]1C(=O)N[C@@H]1c1ccc(C#N)cc1 (computed, isolated molecules, atoms numbered as in the SMILES, hydrogens last, ±0.004 eV)**

conformer  shape                                  ΔE (eV)
1          C1-C2-C4-C5 -5°; N7-C8-C9-C10 148°     0.000
2          C1-C2-C4-C5 -147°; N7-C8-C9-C10 -175°  0.040